# Conformers of COc1ccc(CC(=O)NCO)cc1, calculated (isolated molecules, atoms numbered as in the SMILES, hydrogens last, machine-learned potential, ±0.004 eV)

conformer,shape,energy above the lowest (eV)
1,C1-O2-C3-C4 0°; C5-C6-C7-C8 -87°; C6-C7-C8-O9 176°; C7-C8-N10-C11 176°; C8-N10-C11-O12 -63°; hydrogen bond O12-H···O9 2.27 Å,0.000
2,C1-O2-C3-C4 1°; C5-C6-C7-C8 -93°; C6-C7-C8-O9 -174°; C7-C8-N10-C11 -177°; C8-N10-C11-O12 63°; hydrogen bond O12-H···O9 2.27 Å,0.002
3,C1-O2-C3-C4 0°; C5-C6-C7-C8 -118°; C6-C7-C8-O9 -81°; C7-C8-N10-C11 179°; C8-N10-C11-O12 -65°,0.072